Computed conformers of CO/C=C/[C@@H]1CC[C@@](O[C@@H]2CCC[C@@H](CCO)C2)(N(C)C)O1 (gas phase, atoms numbered as in the SMILES, hydrogens last, from a machine-learned potential, ±0.004 eV):

conformer: shape | energy above the lowest (eV)
1: C1-O2-C3-C4 0°; C3-C4-C5-C6 112°; C7-C8-O9-C10 59°; C8-O9-C10-C11 -133°; C13-C14-C15-C16 176°; O9 on C10 equatorial; C15 on C14 axial | 0.000
2: C1-O2-C3-C4 -2°; C3-C4-C5-C6 -130°; C7-C8-O9-C10 -169°; C8-O9-C10-C11 -131°; C13-C14-C15-C16 56° | 0.157
3: C1-O2-C3-C4 -1°; C3-C4-C5-C6 118°; C7-C8-O9-C10 -68°; C8-O9-C10-C11 -102°; C13-C14-C15-C16 179° | 0.172
4: C1-O2-C3-C4 0°; C3-C4-C5-C6 94°; C7-C8-O9-C10 175°; C8-O9-C10-C11 -172°; C13-C14-C15-C16 -178° | 0.211
5: C1-O2-C3-C4 178°; C3-C4-C5-C6 119°; C7-C8-O9-C10 -59°; C8-O9-C10-C11 -91°; C13-C14-C15-C16 -168° | 0.263